**Enthalpies of isomers of C10H20S, calculated (isolated molecules, 298.15 K, from a machine-learned potential, ±0.009 eV)**

isomer: relative enthalpy (eV)
C[C@@H]1CCS[C@@]1(C)C(C)(C)C: 0.000
C[C@@H]1CCS[C@]1(C)C(C)(C)C: 0.170